**Isomers (computed, gas phase, 298.15 K)**

C5H10O3S (±0.4 kcal/mol):

isomer	enthalpy above the lowest of these (kcal/mol)
CC(=O)O[C@H](C)[S@](C)=O	3.3
C[S@](=O)C[C@H](O)[C@H]1CO1	40.1
C[C@H](C=O)CS(C)(=O)=O	5.2
C=C[C@H](O)CS(C)(=O)=O	15.7
C[S@](=O)CC(=O)CCO	14.3
CCC(=O)CS(C)(=O)=O	0.0

C8H14O (±0.19 kcal/mol):

isomer	enthalpy above the lowest of these (kcal/mol)
CC(C)[C@H]1C[C@H]1[C@@H]1CO1	1.3
CC(C)[C@H]1C[C@@H]1[C@H]1CO1	0.0
CC(C)[C@H]1C[C@@H]1[C@@H]1CO1	0.1
CC(C)[C@H]1C[C@H]1[C@H]1CO1	1.0

C6H11BO4 (±0.2 kcal/mol):

isomer	enthalpy above the lowest of these (kcal/mol)
CC(=O)CCO/C=C\B(O)O	0.0
CC(=O)CCO/C=C/B(O)O	0.0

C10H15ClO2 (±0.2 kcal/mol):

isomer	enthalpy above the lowest of these (kcal/mol)
C=C[C@H]1CC[C@](C)(Cl)[C@H]1C(=O)OC	0.5
C=C[C@H]1CC[C@@](C)(Cl)[C@H]1C(=O)OC	1.8
C=C[C@H]1CC[C@](C)(Cl)[C@@H]1C(=O)OC	0.0
C=C[C@H]1CC[C@@](C)(Cl)[C@@H]1C(=O)OC	0.9

C11H11NO2 (±0.6 kcal/mol):

isomer	enthalpy above the lowest of these (kcal/mol)
CC(=O)OC=C=Cc1ccc(N)cc1	31.3
N#CC[C@H](O)/C=C/Oc1ccccc1	31.2
C#CCNc1cccc(C(=O)OC)c1	42.3
CC(=O)C[C@H](O)c1ccc(C#N)cc1	5.6
COC(=O)CCc1cccc(C#N)c1	0.0
CC(=O)Cc1ccc(-c2ccco2)[nH]1	16.8
COCCC(=O)c1ccccc1C#N	23.4
N#CCCC(=O)COc1ccccc1	19.6

C12H16O (±0.2 kcal/mol):

isomer	enthalpy above the lowest of these (kcal/mol)
C[C@H]1CO[C@H](Cc2ccccc2)C1	0.0
C[C@H]1CO[C@@H](Cc2ccccc2)C1	0.3

C6H7NO (±0.4 kcal/mol):

isomer	enthalpy above the lowest of these (kcal/mol)
N=CCc1ccco1	7.6
C#CCC(=N)C(C)=O	29.1
CC#CCC(N)=C=O	47.1
CCC(=C=O)CC#N	8.8
CC(=C=O)CCC#N	7.6
COCC#CCC#N	45.0
C=COCC(=C)C#N	24.6
C=C(/C=C/C#N)OC	18.1
C=C(O)/C=C/CC#N	8.9
C#CCC(=C=O)CN	47.3
CC(=N)c1ccco1	0.0
COCCC#CC#N	40.2

C6H9ClO2 (±0.19 kcal/mol):

isomer	enthalpy above the lowest of these (kcal/mol)
COC(=O)[C@H]1C[C@@H]1CCl	0.0
COC(=O)[C@H]1C[C@H]1CCl	0.2